Geometry, computed (isolated molecules, Å, at the energy minimum)

**CC(=O)[C@H]1[C@H](C(C)(C)CN)[C@H](S)[C@@H]1S(N)(=O)=O, C10H20N2O3S2**

Rotational constants (GHz): 0.534, 0.343, 0.247

37
C10H20N2O3S2
H 1.911 -2.206 -1.575
O -2.287 1.579 -1.771
C 1.794 -1.970 0.457
H -0.426 -1.876 -1.323
H -3.243 4.018 -0.113
C 0.102 -0.214 0.858
H 1.966 0.939 -2.603
H 2.386 -1.407 1.180
O -1.076 3.686 -1.307
H 1.999 -3.035 0.622
C -1.244 0.509 1.190
H 0.800 0.130 1.628
H -3.729 2.430 0.237
C 2.023 1.786 -1.920
C 0.303 -1.726 0.734
H -0.161 -3.420 -0.511
H -0.257 2.449 0.914
H -2.708 -0.345 -0.503
S -2.852 -0.228 0.822
H 3.015 2.225 -1.940
H -0.086 0.319 -1.272
H -1.086 -2.195 2.330
C -0.038 -2.363 2.080
H -1.348 0.787 2.237
H 1.281 2.520 -2.240
H 0.133 -3.440 2.049
N -2.962 3.085 0.155
H -1.569 -2.449 -0.106
C 0.307 0.725 -0.342
N 2.186 -1.522 -0.883
H 3.192 -1.444 -0.938
O 2.432 1.461 0.410
C -0.728 1.680 0.304
C -0.516 -2.396 -0.369
C 1.686 1.319 -0.535
S -1.778 2.534 -0.833
H 0.579 -1.944 2.877

**CC(=O)[C@H]1[C@@H](C(C)(C)CN)[C@H](S)[C@@H]1S(N)(=O)=O, C10H20N2O3S2**

Rotational constants (GHz): 0.535, 0.332, 0.258

37
C10H20N2O3S2
C 1.790 0.957 -0.870
C 0.818 -2.339 0.284
H 2.505 -1.572 -0.585
C -0.573 -0.277 -0.320
H 0.198 -0.184 1.710
H -0.101 1.508 -1.563
O -0.909 3.959 -0.254
C -0.207 1.632 0.660
H 2.491 1.118 1.156
O -2.592 2.140 -0.243
H -0.619 -1.475 -2.753
H 2.538 2.624 0.230
O 2.237 0.543 -1.919
C 0.281 1.008 -0.672
H -1.543 -0.067 -0.775
H 2.704 -1.982 0.971
C 2.697 1.545 0.177
C -1.517 -2.565 -0.434
H 0.302 -2.926 -2.360
H -2.550 2.689 2.339
C -0.635 0.223 1.137
H 3.727 1.347 -0.103
H 0.972 -3.380 -0.024
N -1.853 3.280 1.905
H 0.523 2.148 1.276
H -2.304 -2.227 -1.108
N 2.053 -1.560 0.321
H -1.321 -3.617 -0.648
H 0.416 -2.371 1.300
S -1.489 2.816 0.376
H -1.886 -2.485 0.588
C 0.168 -1.872 -2.109
H -2.077 4.265 1.928
C -0.241 -1.739 -0.642
H -2.991 0.238 1.210
S -2.094 -0.069 2.157
H 1.081 -1.331 -2.343